Calculated bond strengths (gas phase, 298.15 K, some bonds left out, ±0.4 kcal/mol)

**CC(C)CC(N)CC(=O)O**

bond: radicals formed | bond dissociation enthalpy (kcal/mol)
C-C: [CH3] + C[CH]CC(N)CC(=O)O | 87.9
C-C: C[CH]C + [CH2]C(N)CC(=O)O | 88.1
C-C: [CH2]C(C)C + N[CH]CC(=O)O | 82.6
C-N: CC(C)C[CH]CC(=O)O + [NH2] | 87.2
C-C: CC(C)C[CH]N + [CH2]C(=O)O | 80.5
C-C: [CH2]C(N)CC(C)C + O=[C]O | 94.9
C-O: CC(C)CC(N)C[C]=O + [OH] | 110.2
C-H: [CH2]C(C)CC(N)CC(=O)O + [H] | 101.6
C-H: C[C](C)CC(N)CC(=O)O + [H] | 96.2
C-H: CC(C)[CH]C(N)CC(=O)O + [H] | 100.1
C-H: CC(C)C[C](N)CC(=O)O + [H] | 91.6
N-H: CC(C)CC([NH])CC(=O)O + [H] | 101.9
C-H: CC(C)CC(N)[CH]C(=O)O + [H] | 96.5
O-H: CC(C)CC(N)CC([O])=O + [H] | 110.6

**CC(C)CC(N)Cc1ccccc1**

C-C: [CH3] + C[CH]CC(N)Cc1ccccc1 | 87.2
C-C: C[CH]C + [CH2]C(N)Cc1ccccc1 | 87.9
C-C: [CH2]C(C)C + N[CH]Cc1ccccc1 | 82.5
C-N: CC(C)C[CH]Cc1ccccc1 + [NH2] | 86.5
C-C: CC(C)C[CH]N + [CH2]c1ccccc1 | 71.3
C-C: [CH2]C(N)CC(C)C + [c]1ccccc1 | 104.0
C-H: [CH2]C(C)CC(N)Cc1ccccc1 + [H] | 101.6
C-H: C[C](C)CC(N)Cc1ccccc1 + [H] | 96.5
C-H: CC(C)[CH]C(N)Cc1ccccc1 + [H] | 99.5
C-H: CC(C)C[C](N)Cc1ccccc1 + [H] | 90.5
N-H: CC(C)CC([NH])Cc1ccccc1 + [H] | 101.0
C-H: CC(C)CC(N)[CH]c1ccccc1 + [H] | 89.2
C-H: CC(C)CC(N)Cc1[c]cccc1 + [H] | 112.4
C-H: CC(C)CC(N)Cc1c[c]ccc1 + [H] | 112.1
C-H: CC(C)CC(N)Cc1cc[c]cc1 + [H] | 112.5

**CC(C)CCN**

C-C: [CH3] + C[CH]CCN | 87.6
C-C: C[CH]C + [CH2]CN | 87.3
C-C: [CH2]C(C)C + [CH2]N | 81.5
C-N: [CH2]CC(C)C + [NH2] | 85.1
C-H: [CH2]C(C)CCN + [H] | 101.7
C-H: C[C](C)CCN + [H] | 96.5
C-H: CC(C)[CH]CN + [H] | 99.4
C-H: CC(C)C[CH]N + [H] | 91.4
N-H: CC(C)CC[NH] + [H] | 99.3

**CC(C)N**

C-C: [CH3] + C[CH]N | 83.2
C-N: C[CH]C + [NH2] | 85.9
C-H: [CH2]C(C)N + [H] | 102.3
C-H: C[C](C)N + [H] | 91.1
N-H: CC(C)[NH] + [H] | 100.7

**CC(N)B(O)O**

C-C: [CH3] + N[CH]B(O)O | 72.4
C-N: C[CH]B(O)O + [NH2] | 80.3
C-B: C[CH]N + O[B]O | 95.3
B-O: CC(N)[B]O + [OH] | 150.7
C-H: [CH2]C(N)B(O)O + [H] | 100.0
C-H: C[C](N)B(O)O + [H] | 81.4
N-H: CC([NH])B(O)O + [H] | 99.1
O-H: CC(N)B([O])O + [H] | 109.1

**CC(N)Br**

C-C: [CH3] + N[CH]Br | 89.3
C-N: C[CH]Br + [NH2] | 90.4
C-Br: C[CH]N + [Br] | 69.3
C-H: C[C](N)Br + [H] | 96.1
N-H: CC([NH])Br + [H] | 103.9

**CC(N)C#N**

C-C: [CH3] + N#C[CH]N | 74.8
C-N: C[CH]C#N + [NH2] | 77.7
C-C: C[CH]N + [C]#N | 112.4
C-H: [CH2]C(N)C#N + [H] | 103.4
C-H: C[C](N)C#N + [H] | 82.9
N-H: CC([NH])C#N + [H] | 103.2

**CC(N)C(C)(C)C**

C-C: [CH3] + CC(C)(C)[CH]N | 82.2
C-N: C[CH]C(C)(C)C + [NH2] | 85.4
C-C: C[CH]N + C[C](C)C | 78.2
C-C: C[C](C)C(C)N + [CH3] | 86.2
C-H: [CH2]C(N)C(C)(C)C + [H] | 101.2
C-H: C[C](N)C(C)(C)C + [H] | 91.4
N-H: CC([NH])C(C)(C)C + [H] | 99.8
C-H: [CH2]C(C)(C)C(C)N + [H] | 101.8